Distorted molecules, calculated positions (bohr) and forces (hartree/bohr, ±0.00018). Atoms in the order of the SMILES, hydrogens last

CN(C)CNC(=O)CC=[N+]=[N-]

Energy above the relaxed shape: 0.0133 hartree

atom x y z Fx Fy Fz
C1 -4.472 2.058 0.327 -0.0006 0.0213 -0.0335
N2 -2.444 2.996 -1.407 -0.0299 0.0284 0.0359
C3 -0.686 4.691 -0.075 -0.0021 -0.0373 0.0201
C4 -1.263 1.061 -2.672 0.0193 -0.0318 -0.0477
N5 0.136 -0.767 -1.228 0.0261 -0.0179 0.0221
C6 2.686 -0.656 -0.858 0.0068 0.0226 0.0030
O7 4.059 1.003 -1.733 -0.0120 -0.0114 -0.0011
C8 3.916 -2.619 0.882 -0.0046 -0.0014 0.0006
C9 2.192 -4.152 2.510 -0.0192 0.0118 0.0286
N10 1.706 -6.485 1.986 0.0016 -0.0419 -0.0122
N11 1.421 -8.594 1.465 0.0013 0.0348 0.0084
H12 -3.740 1.018 1.885 0.0084 -0.0123 0.0158
H13 -5.785 0.876 -0.788 0.0060 0.0055 0.0069
H14 -5.502 3.697 1.069 0.0019 -0.0049 -0.0027
H15 0.792 5.216 -1.350 0.0070 0.0076 -0.0067
H16 0.253 3.606 1.554 -0.0105 0.0176 -0.0161
H17 -1.738 6.281 0.654 0.0012 0.0044 0.0013
H18 0.148 1.738 -4.044 -0.0069 0.0061 0.0054
H19 -2.616 -0.064 -3.774 -0.0028 0.0067 0.0032
H20 -0.724 -2.130 -0.225 -0.0050 -0.0009 -0.0009
H21 5.239 -1.563 2.100 -0.0033 -0.0053 -0.0096
H22 4.958 -3.905 -0.358 0.0033 0.0039 0.0035
H23 1.260 -3.487 4.301 0.0137 -0.0056 -0.0241

CC#C[C@@H]1CC[C@H](C#N)CC1

Energy above the relaxed shape: 0.0124 hartree

atom x y z Fx Fy Fz
C1 -6.769 4.613 -0.148 -0.0375 0.0408 0.0047
C2 -4.391 3.429 -0.478 0.0357 -0.0264 -0.0014
C3 -2.411 2.271 -0.638 -0.0243 0.0202 -0.0057
C4 -0.021 0.996 -0.931 0.0124 -0.0112 -0.0022
C5 -0.433 -1.828 -1.628 0.0008 0.0266 -0.0192
C6 2.066 -3.147 -1.908 0.0134 -0.0262 -0.0128
C7 3.685 -3.009 0.547 0.0170 0.0197 -0.0389
C8 2.527 -4.366 2.567 0.0170 0.0208 -0.0294
N9 1.622 -5.446 4.173 -0.0274 -0.0315 0.0472
C10 4.052 -0.173 1.183 0.0086 -0.0060 0.0279
C11 1.516 1.176 1.514 0.0185 0.0219 -0.0057
H12 -8.044 4.478 -1.792 0.0076 -0.0055 0.0048
H13 -6.586 6.703 0.155 0.0033 -0.0163 -0.0023
H14 -7.828 3.962 1.512 0.0054 -0.0042 -0.0046
H15 1.131 1.849 -2.471 -0.0089 -0.0011 0.0077
H16 -1.570 -2.620 -0.171 -0.0105 -0.0118 0.0112
H17 -1.496 -1.859 -3.427 0.0039 -0.0041 0.0095
H18 1.794 -5.184 -2.449 0.0010 0.0179 0.0057
H19 3.144 -2.287 -3.516 -0.0056 -0.0049 0.0158
H20 5.548 -3.903 0.164 -0.0106 0.0062 0.0031
H21 5.186 0.734 -0.285 -0.0021 -0.0030 -0.0008
H22 5.156 -0.056 2.984 -0.0077 0.0015 -0.0143
H23 0.494 0.370 3.084 -0.0059 -0.0038 0.0045
H24 1.867 3.221 1.991 -0.0040 -0.0197 -0.0047